# Reaction energies (computed, gas phase, 298.15 K, ±3 kJ/mol)

| reaction | type | ΔH (kJ/mol) | ΔG (kJ/mol) |
| --- | --- | --- | --- |
| CC(C)(C)N1CC(Cl)CC1=O -> CC(C)(C)N1CC=CC1=O + hydrogen chloride (Cl) | loss of hydrogen chloride | 48 | 3 |
| Cc1nc(CO)c(Cl)o1 + chlorine (ClCl) -> OCc1nc(CCl)oc1Cl + hydrogen chloride (Cl) | chlorination of a saturated carbon | -98 | -95 |
| [N-]=[N+]=CCC(=O)OCC1CC1 + hydrogen ([H][H]) -> CC(C)COC(=O)CC=[N+]=[N-] | opening of the three-membered ring with hydrogen | -159 | -126 |
| CC(C)(C)c1ccnc(N)c1 + nitric acid (O[N+](=O)[O-]) -> CC(C)(C)c1cc(N)ncc1[N+](=O)[O-] + water (O) | nitration of the aromatic ring with nitric acid | -99 | -92 |
| NC1CC(CO)CCC1=O + methanol (CO) -> COC1(O)CCC(CO)CC1N | addition of methanol to the carbonyl group | -56 | 4 |
| CC(=O)C1CC(C)CN1 + chlorine (ClCl) -> CC(=O)C1NCC(C)C1Cl + hydrogen chloride (Cl) | chlorination of a saturated carbon | -129 | -125 |
| N#CCN=CCC1CC1 + chlorine (ClCl) -> N#CC(Cl)N=CCC1CC1 + hydrogen chloride (Cl) | chlorination of a saturated carbon | -110 | -108 |
| CC(=O)OC(N)C(=O)OCBr + chlorine (ClCl) -> CC(=O)OC(N)C(=O)OC(Cl)Br + hydrogen chloride (Cl) | chlorination of a saturated carbon | -105 | -101 |